Computed geometry (isolated molecules, Å, at the energy minimum)

22
C5H12N2O2S
C -0.1033 0.4451 1.0676
C -2.0438 1.5219 -1.1851
C -1.8292 0.1219 -0.6283
H -1.9814 -1.9466 -1.2374
N 1.2686 0.2876 1.3536
C -2.1072 -0.9531 -1.6636
H -1.4256 -0.8534 -2.5102
H -2.4788 -0.0168 0.2349
O 2.3853 -0.8450 -0.6396
H 0.2667 -0.2294 -0.8104
H -3.1240 -0.8603 -2.0410
O -0.8468 0.9877 1.8608
S 2.0891 -1.0936 0.7777
H -1.8208 2.2682 -0.4257
H -3.0780 1.6501 -1.5038
H 1.4817 0.5736 2.2988
H -1.3961 1.6907 -2.0467
H 3.9106 0.2808 1.4091
H 3.3980 -0.8029 2.7580
C 3.5846 -0.7183 1.6888
H 4.3172 -1.4599 1.3815
N -0.4668 -0.0482 -0.1391
SMILES: CC(C)NC(=O)N[S@](C)=O

22
C7H12O2S
H 2.2879 0.7705 -3.1422
O 1.8577 1.6277 0.8401
O 1.1829 -0.0909 2.1072
H -1.4987 0.7811 2.1315
H -1.2577 -1.5725 2.1792
H -0.9911 -2.4915 -0.5139
C -1.5591 -1.2144 1.1987
C -1.5104 0.3274 1.1427
H -0.3275 1.6500 -0.1563
C 0.9764 0.6698 1.1967
H 1.5687 1.6731 -1.7994
H 0.3253 -2.1098 0.5924
C -0.2097 -0.4706 -0.6935
H 0.5327 0.9837 -3.0818
C -0.5743 -1.7136 0.1224
S 1.3379 -0.7193 -1.5785
H -0.9930 -0.2701 -1.4294
H -2.5699 -1.5721 1.0110
H 2.6286 1.5071 1.4096
C -0.2565 0.6809 0.3331
H -2.3783 0.7163 0.6103
C 1.4280 0.8371 -2.4801
SMILES: CS[C@H]1CCC[C@H]1C(=O)O

26
C10H13NOS
H 3.6188 3.7285 2.4044
H 3.0691 1.6199 0.9195
N -0.1499 -2.7549 -2.7707
H 0.0618 -2.0782 -3.4916
H 0.7157 -3.0114 -2.3145
C -1.5473 -0.1421 -0.7549
O -0.5397 -0.9774 -1.2833
C 2.3280 2.3089 1.2965
H -0.4094 -2.1806 0.8569
H -2.1566 0.2695 -1.5706
C 1.5036 4.1436 2.4380
H -1.8274 -4.1077 -1.0641
C 0.9876 2.1593 1.0421
C 0.3695 1.0996 0.2639
C 2.6247 3.4444 2.0969
C -1.3163 -3.2112 -0.7365
H -2.2227 -0.7169 -0.1099
H -1.9937 -1.9663 -2.3360
C -0.9259 -3.0721 0.5280
C -1.0556 -2.1936 -1.8148
H -1.1135 -3.8478 1.2555
S 0.0874 3.4270 1.7912
H -1.6457 1.6873 0.4397
C -0.9411 0.9677 0.0349
H 1.0479 0.3673 -0.1549
H 1.4307 5.0371 3.0344
SMILES: C=C[C@H](N)OC/C=C/c1cccs1

26
C10H13NOS
C 0.0775 1.9409 -0.9412
H -2.1289 -1.5038 -0.8074
H -0.3188 -1.9759 2.5125
H 3.8540 1.1085 -0.9807
C -1.4993 -0.7938 1.1287
H -4.0076 0.3357 -0.7827
C 2.0498 0.5612 -0.2783
C -3.2963 0.1872 0.0147
H 0.9759 -2.3210 -1.4063
H -0.4171 1.7365 0.0007
H 0.0610 -0.8465 -1.0687
C -3.2906 0.9237 1.1649
O 2.1174 -0.7697 -0.8244
H -3.9492 1.7282 1.4440
C 1.2847 1.4496 -1.2099
H 1.5477 0.5166 0.6922
N 3.3751 1.0627 -0.0901
C -0.3486 -1.6224 1.4882
H 1.4620 -2.5661 1.0812
C -2.2735 -0.7981 -0.0039
C 0.8848 -1.4743 -0.7268
H -0.4458 2.5646 -1.6516
H 1.7663 1.6534 -2.1609
C 0.6678 -1.9485 0.6774
H 3.8999 0.4322 0.5014
S -2.0483 0.4191 2.2270
SMILES: C=C[C@H](N)OC/C=C\c1cccs1

28
C15H12O
C -0.5211 -2.6457 -0.7674
C 0.8400 0.8159 -1.5418
H -2.5464 -3.3312 -1.0039
H 3.9070 0.7779 0.9045
C 2.9723 1.0218 1.3887
C 0.3560 -1.5744 -0.8936
H 1.3972 -1.6826 -0.6244
H -0.3289 1.3536 0.6389
H 3.8199 1.2921 3.3296
H 0.3116 1.7630 -1.4046
H 1.2456 0.8030 -2.5524
C 0.5443 1.6466 2.5729
O 1.9787 0.7573 -0.7044
C -2.3339 -1.2714 -1.5645
C -1.4481 -0.1966 -1.6839
C 1.6966 1.6288 3.3436
H -5.9024 -0.8484 -2.4438
C -4.8782 -0.9684 -2.1920
C -3.7142 -1.1070 -1.9038
C 0.5866 1.3542 1.2099
C 1.8084 1.0466 0.6195
H 1.6512 1.8554 4.3985
H -0.1587 -3.5968 -0.4042
H -0.4073 1.8844 3.0271
C 2.9131 1.3117 2.7417
C -0.1059 -0.3447 -1.3556
H -1.8230 0.7573 -2.0326
C -1.8605 -2.5025 -1.1019
SMILES: C#Cc1cccc(COc2ccccc2)c1

30
C14H12O3S
H 4.5094 1.1417 -0.3445
H -3.6566 -2.4745 -2.3075
O 1.0361 1.5444 2.8977
H -1.9649 -4.3487 -1.5814
C 2.1551 2.2088 -2.5274
C -2.8360 -1.2377 -0.6616
O -0.0280 1.1905 0.1747
H -0.9944 -1.8472 2.8350
C 3.4184 1.9094 -2.0233
C -2.9588 -2.3876 -1.4897
S -1.1226 -2.9197 0.2022
C 1.1496 1.3966 -0.5033
H -3.4236 -0.3392 -0.7764
C -1.4231 -0.8467 2.7610
O -0.5654 0.0777 3.4520
C 2.4032 1.1062 0.0203
C -0.0577 0.2003 1.1617
H -2.3920 -0.8338 3.2500
H 0.0306 2.1663 -2.1490
H 4.3016 2.1098 -2.6118
H 2.5095 0.7376 1.0291
C -1.8796 -1.3733 0.3054
H 0.6508 -0.6046 0.9327
C -1.4668 -0.3581 1.3143
C 0.2401 0.7176 2.5710
C 3.5334 1.3608 -0.7537
H 2.0517 2.6387 -3.5134
C 1.0203 1.9508 -1.7734
H -2.1511 0.4903 1.2450
C -2.0893 -3.3767 -1.1358
SMILES: O=C1OC[C@H](c2cccs2)[C@H]1Oc1ccccc1